**Calculated enthalpies of homolysis (gas phase, 298.15 K, some bonds left out, from a machine-learned potential, ±0.5 kcal/mol)**

**C#CCN(CC#N)C(=O)O**

| bond | radicals formed | enthalpy of homolysis (kcal/mol) |
| --- | --- | --- |
| C-H | [C]#CCN(CC#N)C(=O)O + [H] (hydrogen atom) | 133.6 |
| C-C | [C]#C + [CH2]N(CC#N)C(=O)O | 117.4 |
| C-C | C#CCN([CH2])C(=O)O + [C]#N | 111.0 |
| O-H | C#CCN(CC#N)C([O])=O + [H] (hydrogen atom) | 110.0 |
| C-O | C#CCN([C]=O)CC#N + [OH] (hydroxyl radical) | 108.8 |
| C-N | C#CC[N]CC#N + O=[C]O | 97.0 |
| C-H | C#CCN([CH]C#N)C(=O)O + [H] (hydrogen atom) | 86.3 |
| C-H | C#C[CH]N(CC#N)C(=O)O + [H] (hydrogen atom) | 84.1 |
| C-N | C#CC[N]C(=O)O + [CH2]C#N | 82.6 |
| C-N | C#C[CH2] + N#CC[N]C(=O)O | 80.7 |

**COCN(C)C(=O)CC1CC1**

| bond | radicals formed | enthalpy of homolysis (kcal/mol) |
| --- | --- | --- |
| C-H | COCN(C)C(=O)CC1[CH]C1 + [H] (hydrogen atom) | 108.6 |
| C-H | COCN(C)C(=O)C[C]1CC1 + [H] (hydrogen atom) | 106.0 |
| C-H | [CH2]OCN(C)C(=O)CC1CC1 + [H] (hydrogen atom) | 96.3 |
| C-C | [CH2]C(=O)N(C)COC + [CH]1CC1 | 94.7 |
| C-H | CO[CH]N(C)C(=O)CC1CC1 + [H] (hydrogen atom) | 94.5 |
| C-H | [CH2]N(COC)C(=O)CC1CC1 + [H] (hydrogen atom) | 93.2 |
| C-N | C[N]COC + O=[C]CC1CC1 | 91.3 |
| C-H | COCN(C)C(=O)[CH]C1CC1 + [H] (hydrogen atom) | 90.5 |
| C-N | [CH2]OC + C[N]C(=O)CC1CC1 | 89.9 |
| C-N | COC[N]C(=O)CC1CC1 + [CH3] (methyl radical) | 89.6 |
| C-O | [CH3] (methyl radical) + CN(C[O])C(=O)CC1CC1 | 84.1 |
| C-O | C[O] (methoxy radical) + [CH2]N(C)C(=O)CC1CC1 | 82.6 |
| C-C | COCN(C)[C]=O + [CH2]C1CC1 | 81.7 |

**CSc1cccc(OCC(=O)O)c1**

| bond | radicals formed | enthalpy of homolysis (kcal/mol) |
| --- | --- | --- |
| C-H | CSc1[c]ccc(OCC(=O)O)c1 + [H] (hydrogen atom) | 114.4 |
| C-H | CSc1cc[c]c(OCC(=O)O)c1 + [H] (hydrogen atom) | 113.0 |
| C-H | CSc1c[c]cc(OCC(=O)O)c1 + [H] (hydrogen atom) | 112.7 |
| C-H | CSc1[c]c(OCC(=O)O)ccc1 + [H] (hydrogen atom) | 111.6 |
| O-H | CSc1cccc(OCC([O])=O)c1 + [H] (hydrogen atom) | 110.6 |
| C-O | CSc1cccc(OC[C]=O)c1 + [OH] (hydroxyl radical) | 108.4 |
| C-O | CSc1c[c]ccc1 + [O]CC(=O)O | 101.6 |
| C-H | [CH2]Sc1cccc(OCC(=O)O)c1 + [H] (hydrogen atom) | 93.9 |
| C-H | CSc1cccc(O[CH]C(=O)O)c1 + [H] (hydrogen atom) | 88.8 |
| C-C | [CH2]Oc1cccc(SC)c1 + O=[C]O | 87.1 |
| C-S | C[S] + O=C(O)COc1c[c]ccc1 | 86.6 |
| C-S | [CH3] (methyl radical) + O=C(O)COc1cccc([S])c1 | 67.2 |
| C-O | CSc1cccc([O])c1 + [CH2]C(=O)O | 58.5 |

**CC(=O)c1cc(C(F)(F)F)on1**

| bond | radicals formed | enthalpy of homolysis (kcal/mol) |
| --- | --- | --- |
| C-H | CC(=O)c1[c]c(C(F)(F)F)on1 + [H] (hydrogen atom) | 124.1 |
| C-F | CC(=O)c1cc([C](F)F)on1 + [F] (fluorine atom) | 122.7 |
| C-C | CC(=O)c1c[c]on1 + F[C](F)F | 111.6 |
| C-C | C[C]=O (acetyl radical) + FC(F)(F)c1c[c]no1 | 102.1 |
| C-H | [CH2]C(=O)c1cc(C(F)(F)F)on1 + [H] (hydrogen atom) | 95.9 |
| C-C | [CH3] (methyl radical) + O=[C]c1cc(C(F)(F)F)on1 | 89.9 |

**CC(CC(N)=O)OC(=O)CN**

| bond | radicals formed | enthalpy of homolysis (kcal/mol) |
| --- | --- | --- |
| N-H | CC(CC([NH])=O)OC(=O)CN + [H] (hydrogen atom) | 112.3 |
| C-H | [CH2]C(CC(N)=O)OC(=O)CN + [H] (hydrogen atom) | 103.5 |
| N-H | CC(CC(N)=O)OC(=O)C[NH] + [H] (hydrogen atom) | 100.9 |
| C-O | CC([O])CC(N)=O + NC[C]=O | 100.3 |
| C-N | CC(C[C]=O)OC(=O)CN + [NH2] (amino radical) | 99.9 |
| C-H | C[C](CC(N)=O)OC(=O)CN + [H] (hydrogen atom) | 97.4 |
| C-H | CC([CH]C(N)=O)OC(=O)CN + [H] (hydrogen atom) | 96.9 |
| C-C | [CH3] (methyl radical) + NCC(=O)O[CH]CC(N)=O | 91.8 |
| C-C | [CH2]C(C)OC(=O)CN + N[C]=O | 88.8 |
| C-C | CC(CC(N)=O)O[C]=O + [CH2]N | 87.2 |
| C-C | C[CH]OC(=O)CN + [CH2]C(N)=O | 86.6 |
| C-N | [CH2]C(=O)OC(C)CC(N)=O + [NH2] (amino radical) | 83.0 |
| C-H | CC(CC(N)=O)OC(=O)[CH]N + [H] (hydrogen atom) | 79.8 |

**CC(=O)OCNCCc1ccccc1**

| bond | radicals formed | enthalpy of homolysis (kcal/mol) |
| --- | --- | --- |
| C-H | CC(=O)OCNCCc1cc[c]cc1 + [H] (hydrogen atom) | 113.0 |
| C-H | CC(=O)OCNCCc1[c]cccc1 + [H] (hydrogen atom) | 112.8 |
| C-H | CC(=O)OCNCCc1c[c]ccc1 + [H] (hydrogen atom) | 112.6 |
| C-C | [CH2]CNCOC(C)=O + [c]1ccccc1 (phenyl radical) | 103.7 |
| C-O | C[C]=O (acetyl radical) + [O]CNCCc1ccccc1 | 100.7 |
| N-H | CC(=O)OC[N]CCc1ccccc1 + [H] (hydrogen atom) | 99.6 |
| C-H | [CH2]C(=O)OCNCCc1ccccc1 + [H] (hydrogen atom) | 98.5 |
| C-H | CC(=O)O[CH]NCCc1ccccc1 + [H] (hydrogen atom) | 97.2 |
| C-C | [CH3] (methyl radical) + O=[C]OCNCCc1ccccc1 | 92.8 |
| C-H | CC(=O)OCN[CH]Cc1ccccc1 + [H] (hydrogen atom) | 92.3 |
| C-H | CC(=O)OCNC[CH]c1ccccc1 + [H] (hydrogen atom) | 89.6 |
| C-N | [CH2]OC(C)=O + [NH]CCc1ccccc1 | 89.0 |
| C-N | CC(=O)OC[NH] + [CH2]Cc1ccccc1 | 88.4 |
| C-O | CC([O])=O + [CH2]NCCc1ccccc1 | 86.7 |
| C-C | [CH2]NCOC(C)=O + [CH2]c1ccccc1 (benzyl radical) | 71.8 |

**C=CC(O)OC=Cc1cccs1**

| bond | radicals formed | enthalpy of homolysis (kcal/mol) |
| --- | --- | --- |
| C-C | [CH]=COC(O)C=C + [c]1cccs1 | 125.7 |
| C-H | C=CC(O)OC=Cc1cc[c]s1 + [H] (hydrogen atom) | 117.4 |
| C-H | C=CC(O)OC=Cc1[c]ccs1 + [H] (hydrogen atom) | 115.6 |
| C-H | C=CC(O)OC=Cc1c[c]cs1 + [H] (hydrogen atom) | 115.4 |
| C-H | [CH]=CC(O)OC=Cc1cccs1 + [H] (hydrogen atom) | 111.9 |
| C-H | C=[C]C(O)OC=Cc1cccs1 + [H] (hydrogen atom) | 111.3 |
| C-H | C=CC(O)O[C]=Cc1cccs1 + [H] (hydrogen atom) | 110.6 |
| O-H | C=CC([O])OC=Cc1cccs1 + [H] (hydrogen atom) | 107.6 |
| C-H | C=CC(O)OC=[C]c1cccs1 + [H] (hydrogen atom) | 106.1 |
| C-O | C=CC([O])O + [CH]=Cc1cccs1 | 101.4 |
| C-C | [CH]=C (vinyl radical) + O[CH]OC=Cc1cccs1 | 99.9 |
| C-O | C=C[CH]OC=Cc1cccs1 + [OH] (hydroxyl radical) | 86.1 |
| C-H | C=C[C](O)OC=Cc1cccs1 + [H] (hydrogen atom) | 84.3 |
| C-O | C=C[CH]O + [O]C=Cc1cccs1 | 41.6 |

**C=CSC(C=C)[Si](C)(C)C**

| bond | radicals formed | enthalpy of homolysis (kcal/mol) |
| --- | --- | --- |
| C-H | [CH]=CC(SC=C)[Si](C)(C)C + [H] (hydrogen atom) | 111.6 |
| C-H | [CH]=CSC(C=C)[Si](C)(C)C + [H] (hydrogen atom) | 111.4 |
| C-H | C=[C]C(SC=C)[Si](C)(C)C + [H] (hydrogen atom) | 106.3 |
| C-H | C=[C]SC(C=C)[Si](C)(C)C + [H] (hydrogen atom) | 104.0 |
| C-H | [CH2][Si](C)(C)C(C=C)SC=C + [H] (hydrogen atom) | 101.4 |
| C-Si | C=CSC(C=C)[Si](C)C + [CH3] (methyl radical) | 93.2 |
| C-C | C=CS[CH][Si](C)(C)C + [CH]=C (vinyl radical) | 90.1 |
| C-S | [CH]=C (vinyl radical) + C=CC([S])[Si](C)(C)C | 82.6 |
| C-H | C=CS[C](C=C)[Si](C)(C)C + [H] (hydrogen atom) | 81.7 |
| C-Si | C=C[CH]SC=C + C[Si](C)C | 73.9 |
| C-S | C=C[S] + C=C[CH][Si](C)(C)C | 54.2 |